**Computed reaction enthalpies from bond strengths (gas phase, 298.15 K, bond dissociation enthalpies in kcal/mol, from a machine-learned potential, ±0.6 kcal/mol)**

O=Cc1cccc(CCC(F)(F)F)c1 + C -> CCCC(F)(F)F + O=Cc1ccccc1; broken C-C in O=Cc1cccc(CCC(F)(F)F)c1 103.5, C-H in C 104.7; formed C-C in CCCC(F)(F)F 90.7, C-H in O=Cc1ccccc1 112.9; ΔH 208.2 - 203.6 = 4.6 kcal/mol

O=Cc1cccc(CCS)c1 + ClCl -> O=Cc1cccc(C(Cl)CS)c1 + Cl; broken C-H in O=Cc1cccc(CCS)c1 88.2, Cl-Cl in ClCl 57.8; formed C-Cl in O=Cc1cccc(C(Cl)CS)c1 72.3, H-Cl in Cl 103.0; ΔH 146.0 - 175.3 = -29.3 kcal/mol

O=[N+]([O-])CCc1cccc(CO)c1 + N -> NCCc1cccc(CO)c1 + O=[NH+][O-]; broken C-N in O=[N+]([O-])CCc1cccc(CO)c1 62.7, N-H in N 107.2; formed C-N in NCCc1cccc(CO)c1 86.7, N-H in O=[NH+][O-] 70.4; ΔH 169.9 - 157.1 = 12.8 kcal/mol

O=[N+]([O-])CCc1cccc(F)c1 + O -> O=[N+]([O-])CCc1cccc(O)c1 + F; broken C-F in O=[N+]([O-])CCc1cccc(F)c1 126.5, O-H in O 118.6; formed C-O in O=[N+]([O-])CCc1cccc(O)c1 111.9, F-H in F 136.3; ΔH 245.1 - 248.2 = -3.1 kcal/mol